**Geometry (calculated, isolated molecules, Å, at the energy minimum)**

29
C12H9F3N2O3
C 0.06 0.24 1.64
C 0.10 1.11 0.54
C -1.21 1.88 -2.26
H -0.29 1.79 3.15
C -0.12 -1.13 1.45
C 0.33 2.59 0.73
H 1.12 2.76 1.45
H 0.62 3.05 -0.21
F -0.99 2.65 -3.30
O 1.30 -0.89 3.87
C 0.15 0.82 2.99
H -0.57 3.08 1.08
C -0.41 -3.06 -0.02
C -0.26 -1.38 -2.31
C -0.24 -1.66 0.16
H 2.32 -0.63 -3.56
H -1.13 -1.97 -2.58
H -0.68 -5.30 -0.30
F -1.84 2.60 -1.32
H 1.69 -1.05 4.73
O 1.75 -0.60 -2.79
C -0.56 -4.25 -0.17
F -2.05 0.91 -2.61
C -0.18 -0.81 -0.95
N 0.63 -1.31 -3.22
N 0.69 0.36 4.06
C -0.05 0.56 -0.73
H -0.16 -1.79 2.30
O -0.02 1.41 -1.84

Structure: C#Cc1cc(/C=N\O)c(C)c(OC(F)(F)F)c1/C=N\O